## Reaction enthalpies from bond strengths (computed, isolated molecules, 298.15 K, bond dissociation enthalpies in kJ/mol, ±2 kJ/mol)

C=CC(N=C=O)P(C)C + N → C=CN + CP(C)CN=C=O; broken C-C in C=CC(N=C=O)P(C)C 387.1, N-H in N 448.6; formed C-N in C=CN 427.3, C-H in CP(C)CN=C=O 379.1; ΔH 835.7 - 806.4 = 29.3 kJ/mol

C=CC(N=C=O)[N+](=O)[O-] + N → C=CC(N)N=C=O + O=[NH+][O-]; broken C-N in C=CC(N=C=O)[N+](=O)[O-] 170.7, N-H in N 448.6; formed C-N in C=CC(N)N=C=O 294.2, N-H in O=[NH+][O-] 294.5; ΔH 619.3 - 588.7 = 30.6 kJ/mol

C=CC(N=C=O)c1ccc(C(F)(F)F)cc1 + ClCl → C=CC(N=C=O)c1ccc(C(F)(F)F)c(Cl)c1 + Cl; broken C-H in C=CC(N=C=O)c1ccc(C(F)(F)F)cc1 477.5, Cl-Cl in ClCl 242.0; formed C-Cl in C=CC(N=C=O)c1ccc(C(F)(F)F)c(Cl)c1 395.7, H-Cl in Cl 431.1; ΔH 719.5 - 826.8 = -107.3 kJ/mol